Calculated positions (Å), relaxed positions (Å), forces (kcal/mol/Å, ±0.2) and work on the way back, half of force times distance (kcal/mol), distorted molecules. Atoms in the order of the SMILES, hydrogens last

# N#CCCOS(=O)(=O)c1ccccc1

N1: at (1.293, -0.168, 2.871); relaxed (1.268, -0.153, 2.927); force (-13.5, -18.8, -0.5); work (0.0)
C2: at (0.690, -1.133, 2.617); relaxed (0.682, -1.088, 2.580); force (37.1, 42.5, 1.8); work (0.8)
C3: at (-0.020, -2.270, 2.133); relaxed (-0.073, -2.247, 2.106); force (-119.7, 51.7, 41.9); work (3.2)
C4: at (-0.536, -2.058, 0.738); relaxed (-0.577, -2.034, 0.691); force (-112.0, 66.8, 13.9); work (2.8)
O5: at (0.476, -2.033, -0.117); relaxed (0.588, -1.941, -0.144); force (105.0, 9.1, -54.2); work (7.0)
S6: at (0.361, -1.242, -1.484); relaxed (0.383, -1.267, -1.570); force (-25.6, -174.3, -172.3); work (9.3)
O7: at (1.644, -1.473, -2.287); relaxed (1.630, -1.443, -2.219); force (-92.9, 23.5, 79.3); work (3.7)
O8: at (-0.968, -1.876, -2.164); relaxed (-0.830, -1.757, -2.129); force (116.7, 75.1, 69.2); work (13.7)
C9: at (0.205, 0.353, -1.096); relaxed (0.161, 0.420, -1.139); force (-146.1, -58.6, -72.6); work (2.8)
C10: at (1.050, 0.936, -0.396); relaxed (1.175, 1.075, -0.444); force (143.3, 129.3, 104.6); work (15.4)
C11: at (0.870, 2.292, -0.038); relaxed (0.996, 2.406, -0.098); force (8.7, 68.7, 21.5); work (3.8)
C12: at (-0.287, 3.099, -0.367); relaxed (-0.176, 3.069, -0.455); force (60.1, -231.6, -63.1); work (9.6)
C13: at (-1.124, 2.323, -1.274); relaxed (-1.178, 2.404, -1.151); force (32.4, 71.4, 87.0); work (7.4)
C14: at (-0.953, 0.996, -1.436); relaxed (-1.018, 1.065, -1.494); force (-66.8, 15.4, -52.9); work (4.2)
H15: at (-0.995, -2.322, 2.890); relaxed (-0.920, -2.416, 2.770); force (55.6, -9.6, -45.8); work (5.3)
H16: at (0.538, -3.105, 2.151); relaxed (0.567, -3.126, 2.142); force (42.0, -69.8, 10.6); work (1.3)
H17: at (-1.237, -2.801, 0.381); relaxed (-1.185, -2.874, 0.362); force (-7.0, -9.5, 11.9); work (0.1)
H18: at (-1.139, -1.009, 0.598); relaxed (-1.160, -1.114, 0.621); force (25.9, -52.0, 22.1); work (2.7)
H19: at (1.997, 0.501, -0.208); relaxed (2.077, 0.547, -0.172); force (16.3, -8.1, 11.8); work (0.7)
H20: at (1.736, 2.849, 0.432); relaxed (1.767, 2.924, 0.455); force (-25.4, -24.3, -6.2); work (-1.4)
H21: at (-0.321, 4.056, -0.288); relaxed (-0.308, 4.107, -0.185); force (-8.5, 132.8, 21.7); work (4.4)
H22: at (-1.954, 2.896, -1.530); relaxed (-2.086, 2.922, -1.425); force (-39.0, 0.5, -27.3); work (1.1)
H23: at (-1.809, 0.641, -1.994); relaxed (-1.783, 0.523, -2.029); force (13.3, -30.3, -2.1); work (2.0)

Sum of the work: 100.0 kcal/mol. Energy above the relaxed shape: 103.4 kcal/mol

# CC#C/C(=C\CC(C)=O)C1CC1

C1: at (2.562, 1.255, 2.476); relaxed (2.556, 1.246, 2.469); force (15.8, -19.9, -10.5); work (0.1)
C2: at (1.848, 0.590, 1.367); relaxed (1.827, 0.593, 1.387); force (21.1, 24.4, 38.0); work (0.2)
C3: at (1.234, 0.046, 0.499); relaxed (1.223, 0.057, 0.487); force (-28.4, -17.3, -41.5); work (0.3)
C4: at (0.496, -0.634, -0.552); relaxed (0.508, -0.624, -0.553); force (-4.8, 29.5, -13.8); work (0.1)
C5: at (-0.217, 0.049, -1.518); relaxed (-0.173, 0.053, -1.493); force (50.9, 10.7, 59.6); work (1.9)
C6: at (-0.302, 1.560, -1.557); relaxed (-0.311, 1.544, -1.547); force (-30.1, -17.3, 21.0); work (0.4)
C7: at (-1.732, 1.926, -1.050); relaxed (-1.711, 1.919, -1.080); force (27.5, 3.9, -45.5); work (1.0)
C8: at (-1.886, 2.064, 0.405); relaxed (-1.904, 2.034, 0.409); force (-25.4, -24.4, 27.4); work (0.6)
O9: at (-2.601, 2.092, -1.879); relaxed (-2.613, 2.090, -1.869); force (-7.9, -0.8, 12.3); work (0.1)
C10: at (0.616, -2.104, -0.506); relaxed (0.574, -2.111, -0.504); force (-88.7, 17.9, 1.0); work (1.8)
C11: at (-0.495, -2.941, -1.087); relaxed (-0.498, -2.966, -1.108); force (10.6, -29.9, -39.3); work (0.8)
C12: at (-0.391, -2.877, 0.349); relaxed (-0.381, -2.860, 0.388); force (-1.9, 28.9, 45.2); work (1.1)
H13: at (2.025, 2.105, 2.856); relaxed (2.008, 2.114, 2.833); force (-6.5, 6.9, 1.9); work (0.1)
H14: at (2.710, 0.531, 3.294); relaxed (2.702, 0.561, 3.302); force (-0.6, 8.4, -6.6); work (0.1)
H15: at (3.557, 1.594, 2.131); relaxed (3.533, 1.580, 2.128); force (-11.8, -3.7, 5.2); work (0.2)
H16: at (-0.691, -0.515, -2.251); relaxed (-0.694, -0.508, -2.258); force (-19.4, -16.7, -27.7); work (0.1)
H17: at (0.396, 2.003, -0.861); relaxed (0.434, 2.009, -0.901); force (10.7, 0.4, -2.0); work (0.2)
H18: at (-0.203, 1.925, -2.564); relaxed (-0.195, 1.901, -2.568); force (2.1, 4.8, -6.1); work (0.0)
H19: at (-2.959, 2.064, 0.666); relaxed (-2.962, 2.072, 0.648); force (12.3, 2.2, -2.3); work (0.0)
H20: at (-1.399, 1.210, 0.918); relaxed (-1.418, 1.204, 0.922); force (-3.5, 11.2, -6.1); work (0.0)
H21: at (-1.431, 2.968, 0.774); relaxed (-1.419, 2.950, 0.752); force (6.1, 8.6, 0.0); work (0.0)
H22: at (1.555, -2.479, -0.536); relaxed (1.581, -2.508, -0.534); force (62.6, -25.9, -2.6); work (1.2)
H23: at (-0.191, -3.872, -1.578); relaxed (-0.193, -3.889, -1.577); force (-1.9, 8.2, 5.7); work (-0.1)
H24: at (-1.351, -2.515, -1.563); relaxed (-1.341, -2.478, -1.573); force (-3.7, 11.4, -3.3); work (0.2)
H25: at (-0.020, -3.679, 0.937); relaxed (-0.003, -3.708, 0.937); force (6.8, -16.9, 2.5); work (0.3)
H26: at (-1.112, -2.276, 0.925); relaxed (-1.128, -2.273, 0.901); force (7.9, -4.4, -12.8); work (0.1)

Sum of the work: 10.7 kcal/mol. Energy above the relaxed shape: 10.4 kcal/mol

# COC[C@@H]1CCC=C[C@@H]1C(=O)OC

C1: at (1.715, -1.023, 3.022); relaxed (1.694, -0.988, 2.969); force (-43.3, 27.5, -93.8); work (3.4)
O2: at (1.314, -0.033, 1.930); relaxed (1.291, -0.091, 1.961); force (-27.3, -54.0, 28.9); work (2.3)
C3: at (-0.151, -0.152, 1.743); relaxed (-0.115, -0.074, 1.814); force (48.8, 164.7, 81.4); work (10.2)
C4: at (-0.501, 0.836, 0.625); relaxed (-0.476, 0.862, 0.678); force (13.4, -73.8, 18.5); work (-0.3)
C5: at (-1.949, 0.720, 0.364); relaxed (-1.964, 0.784, 0.355); force (-27.7, 45.8, -36.3); work (1.8)
C6: at (-2.392, 1.832, -0.681); relaxed (-2.353, 1.864, -0.647); force (63.7, 10.6, 49.9); work (2.3)
C7: at (-1.392, 1.986, -1.789); relaxed (-1.375, 1.951, -1.780); force (-15.0, -3.0, -18.1); work (-0.2)
C8: at (-0.198, 1.412, -1.725); relaxed (-0.163, 1.395, -1.758); force (32.5, -18.5, -18.3); work (1.0)
C9: at (0.380, 0.594, -0.570); relaxed (0.380, 0.632, -0.572); force (-66.1, -9.0, -34.3); work (-0.1)
C10: at (0.593, -0.835, -1.007); relaxed (0.512, -0.823, -0.969); force (-131.6, -60.8, 26.8); work (5.5)
O11: at (-0.282, -1.760, -0.777); relaxed (-0.271, -1.708, -0.724); force (80.7, 69.1, -14.4); work (1.9)
O12: at (1.610, -0.998, -1.786); relaxed (1.628, -1.014, -1.692); force (27.7, -0.4, -7.2); work (-0.1)
C13: at (1.816, -2.328, -2.222); relaxed (1.805, -2.350, -2.170); force (-102.3, -40.4, 46.6); work (2.2)
H14: at (2.728, -0.954, 3.059); relaxed (2.777, -0.948, 3.027); force (67.7, 1.4, 0.7); work (1.7)
H15: at (1.411, -2.006, 2.683); relaxed (1.380, -2.010, 2.733); force (-5.3, -2.8, 10.0); work (0.3)
H16: at (1.327, -0.658, 3.900); relaxed (1.270, -0.707, 3.939); force (-29.4, 7.0, 48.2); work (1.6)
H17: at (-0.502, -1.065, 1.619); relaxed (-0.480, -1.084, 1.604); force (-26.5, -100.1, -18.5); work (0.8)
H18: at (-0.645, 0.317, 2.767); relaxed (-0.586, 0.275, 2.742); force (21.6, -29.6, -51.5); work (1.9)
H19: at (-0.274, 1.790, 0.954); relaxed (-0.249, 1.883, 1.003); force (11.2, 46.2, 18.2); work (2.7)
H20: at (-2.166, -0.224, -0.066); relaxed (-2.181, -0.202, -0.059); force (-6.9, -23.9, -4.0); work (-0.2)
H21: at (-2.507, 0.878, 1.284); relaxed (-2.549, 0.894, 1.270); force (-2.9, -3.7, 0.5); work (0.0)
H22: at (-3.346, 1.658, -1.009); relaxed (-3.352, 1.671, -1.043); force (-54.4, -10.9, -23.6); work (0.5)
H23: at (-2.408, 2.781, -0.122); relaxed (-2.409, 2.837, -0.150); force (-4.5, -2.2, -3.3); work (0.0)
H24: at (-1.664, 2.515, -2.744); relaxed (-1.676, 2.511, -2.658); force (4.5, -10.9, 28.3); work (1.2)
H25: at (0.466, 1.440, -2.589); relaxed (0.491, 1.484, -2.616); force (-3.7, 6.6, 1.7); work (0.1)
H26: at (1.320, 0.913, -0.382); relaxed (1.394, 0.979, -0.378); force (68.9, 33.5, 16.3); work (3.7)
H27: at (2.682, -2.363, -2.687); relaxed (2.753, -2.349, -2.695); force (91.8, 2.6, -53.9); work (3.5)
H28: at (1.850, -3.037, -1.363); relaxed (1.828, -3.049, -1.338); force (-2.3, 15.9, -10.1); work (-0.2)
H29: at (0.977, -2.692, -2.869); relaxed (0.994, -2.623, -2.841); force (16.6, 13.2, 11.4); work (0.8)

Sum of the work: 48.3 kcal/mol. Energy above the relaxed shape: 48.4 kcal/mol